Conformers, computed (gas phase, atoms numbered as in the SMILES, hydrogens last, ±0.004 eV)

FC(F)/C=C/C1CCC1

conformer: shape, energy above the lowest (eV)
- 1: F1-C2-C4-C5 121°; C4-C5-C6-C7 128°, 0.000
- 2: F1-C2-C4-C5 7°; C4-C5-C6-C7 -129°, 0.034
- 3: F1-C2-C4-C5 122°; C4-C5-C6-C7 131°, 0.039
- 4: F1-C2-C4-C5 122°; C4-C5-C6-C7 53°, 0.079
- 5: F1-C2-C4-C5 -6°; C4-C5-C6-C7 53°, 0.119

FC(F)/C=C\C1CCC1

- 1: F1-C2-C4-C5 124°; C4-C5-C6-C7 131°, 0.000
- 2: F1-C2-C4-C5 -109°; C4-C5-C6-C7 136°, 0.040
- 3: F1-C2-C4-C5 -123°; C4-C5-C6-C7 -134°, 0.043
- 4: F1-C2-C4-C5 122°; C4-C5-C6-C7 55°, 0.128
- 5: F1-C2-C4-C5 128°; C4-C5-C6-C7 172°, 0.163